Reaction energies (calculated, gas phase, 298.15 K, ±0.6 kcal/mol)

reaction	type	heat of reaction (kcal/mol)	ΔG (kcal/mol)
CC(C)C=CB(O)O + hydrogen chloride (Cl) ⇌ CC(C)CC(Cl)B(O)O	addition of hydrogen chloride to the C=C bond	-13.5	-2.3
CC(C)C=CB(O)O + water (O) ⇌ CC(C)CC(O)B(O)O	addition of water to the C=C bond	-5.6	6.1
CC(C)C=CB(O)O + hydrogen chloride (Cl) ⇌ CC(C)C(Cl)CB(O)O	addition of hydrogen chloride to the C=C bond	-15.0	-3.6
CC(C)C=CB(O)O + hydrogen ([H][H]) ⇌ CC(C)CCB(O)O	hydrogenation of the C=C bond	-25.9	-17.2
CC(C)C=CB(O)O + hydrogen bromide (Br) ⇌ CC(C)CC(Br)B(O)O	addition of hydrogen bromide to the C=C bond	-15.8	-4.5
CC(C)C=CB(O)O + 1,3-butadiene (C=CC=C) ⇌ CC(C)C1CC=CCC1B(O)O	Diels-Alder reaction with 1,3-butadiene	-33.3	-18.0
CC(C)C=CB(O)O + hydrogen bromide (Br) ⇌ CC(C)C(Br)CB(O)O	addition of hydrogen bromide to the C=C bond	-17.1	-5.4
CC(C)C=CB(O)O + methane (C) ⇌ ethane (CC) + CCC=CB(O)O	exchange of groups with methane	4.3	3.2
CCC(Cl)N(C)C + chlorine (ClCl) ⇌ CCC(Cl)N(C)CCl + hydrogen chloride (Cl)	chlorination of a saturated carbon	-29.8	-29.4
CCC(Cl)N(C)C ⇌ CC=CN(C)C + hydrogen chloride (Cl)	loss of hydrogen chloride	16.8	5.9
CCC(Cl)N(C)C + methane (C) ⇌ propane (CCC) + CN(C)CCl	exchange of groups with methane	5.8	3.9
CCC(Cl)N(C)C + water (O) ⇌ CCC(O)N(C)C + hydrogen chloride (Cl)	exchange of chlorine for hydroxyl	6.9	7.6
CCC(Cl)N(C)C + chlorine (ClCl) ⇌ CCC(Cl)(Cl)N(C)C + hydrogen chloride (Cl)	chlorination of a saturated carbon	-26.1	-25.0
OCc1csc(Br)n1 + methane (C) ⇌ methanol (CO) + Cc1csc(Br)n1	exchange of groups with methane	4.5	2.5
OCc1csc(Br)n1 + hydrogen chloride (Cl) ⇌ OCc1csc(Cl)n1 + hydrogen bromide (Br)	exchange of bromine for chlorine	1.2	1.2
OCc1csc(Br)n1 + nitric acid (O[N+](=O)[O-]) ⇌ O=[N+]([O-])c1sc(Br)nc1CO + water (O)	nitration of the aromatic ring with nitric acid	-23.2	-21.2
OCc1csc(Br)n1 + chlorine (ClCl) ⇌ OCc1nc(Br)sc1Cl + hydrogen chloride (Cl)	chlorination of the aromatic ring	-24.2	-23.8
OCc1csc(Br)n1 + chlorine (ClCl) ⇌ OC(Cl)c1csc(Br)n1 + hydrogen chloride (Cl)	chlorination of a saturated carbon	-32.5	-31.5
OCc1csc(Br)n1 ⇌ O=Cc1csc(Br)n1 + hydrogen ([H][H])	loss of hydrogen from the alcohol	16.6	8.2
OCc1ccc(S)cc1 + chlorine (ClCl) ⇌ OC(Cl)c1ccc(S)cc1 + hydrogen chloride (Cl)	chlorination of a saturated carbon	-33.0	-32.1
OCc1ccc(S)cc1 ⇌ O=Cc1ccc(S)cc1 + hydrogen ([H][H])	loss of hydrogen from the alcohol	13.3	5.4
OCc1ccc(S)cc1 + nitric acid (O[N+](=O)[O-]) ⇌ O=[N+]([O-])c1cc(S)ccc1CO + water (O)	nitration of the aromatic ring with nitric acid	-29.1	-26.7
OCc1ccc(S)cc1 + nitric acid (O[N+](=O)[O-]) ⇌ O=[N+]([O-])c1cc(CO)ccc1S + water (O)	nitration of the aromatic ring with nitric acid	-27.4	-25.3
OCc1ccc(S)cc1 + methane (C) ⇌ methanol (CO) + Cc1ccc(S)cc1	exchange of groups with methane	4.7	2.2
OCc1ccc(S)cc1 + chlorine (ClCl) ⇌ OCc1ccc(S)cc1Cl + hydrogen chloride (Cl)	chlorination of the aromatic ring	-29.6	-28.6
OCc1ccc(S)cc1 + chlorine (ClCl) ⇌ OCc1ccc(S)c(Cl)c1 + hydrogen chloride (Cl)	chlorination of the aromatic ring	-29.3	-28.5
NCCC(N)CCO ⇌ NCCC(N)CC=O + hydrogen ([H][H])	loss of hydrogen from the alcohol	16.5	7.8
NCCC(N)CCO + methane (C) ⇌ CC(N)CCN + ethanol (CCO)	exchange of groups with methane	2.7	0.6
NCCC(N)CCO + chlorine (ClCl) ⇌ NCC(Cl)C(N)CCO + hydrogen chloride (Cl)	chlorination of a saturated carbon	-32.6	-30.9
NCCC(N)CCO + chlorine (ClCl) ⇌ NCCC(N)CC(O)Cl + hydrogen chloride (Cl)	chlorination of a saturated carbon	-35.5	-33.9
NCCC(N)CCO + methane (C) ⇌ CC(N)CCO + ethylamine (CCN)	exchange of groups with methane	0.3	-1.4
NCCC(N)CCO ⇌ C=CC(N)CCN + water (O)	loss of water	8.6	-2.6
CCc1ncc(F)cn1 + methane (C) ⇌ ethane (CC) + Cc1ncc(F)cn1	exchange of groups with methane	2.6	1.3
CCc1ncc(F)cn1 + chlorine (ClCl) ⇌ CC(Cl)c1ncc(F)cn1 + hydrogen chloride (Cl)	chlorination of a saturated carbon	-28.6	-27.7
CCc1ncc(F)cn1 + chlorine (ClCl) ⇌ CCc1ncc(F)c(Cl)n1 + hydrogen chloride (Cl)	chlorination of the aromatic ring	-29.0	-28.4
CCc1ncc(F)cn1 + nitric acid (O[N+](=O)[O-]) ⇌ CCc1ncc(F)c([N+](=O)[O-])n1 + water (O)	nitration of the aromatic ring with nitric acid	-21.7	-20.5
CCc1ncc(F)cn1 + chlorine (ClCl) ⇌ Fc1cnc(CCCl)nc1 + hydrogen chloride (Cl)	chlorination of a saturated carbon	-28.5	-27.7